Tautomeric equilibria, calculated (gas phase, 298.15 K, ±0.4 to 0.9 kcal/mol):

tautomer A: tautomer B | ΔH (A to B) (kcal/mol) | ΔG (A to B) (kcal/mol) | B at equilibrium (%)
- CC(C)=C1CC(=O)C=C(C#N)C1: CC(C)c1cc(O)cc(C#N)c1 | -22.9 | -21.7 | >99
- CC(C)=C1C=C(O)C=C(C#N)C1: CC(C)c1cc(O)cc(C#N)c1 | -27.4 | -25.6 | >99
- CC(C)C1=CC(C#N)=CC(=O)C1: CC(C)c1cc(O)cc(C#N)c1 | -18.9 | -18.2 | >99
- CC(C)=C1C=C(C#N)CC(=O)C1: CC(C)c1cc(O)cc(C#N)c1 | -19.5 | -18.0 | >99
- CC=C1C=C(COCC)NC(NC(=O)C#Cc2nnsn2)=C1: CCOCc1cc(CC)cc(NC(=O)C#Cc2nnsn2)n1 | -22.7 | -22.7 | >99
- CCOCc1cc(CC)cc(=NC(=O)C#Cc2nnsn2)[nH]1: CCOCc1cc(CC)cc(NC(=O)C#Cc2nnsn2)n1 | -6.5 | -7.5 | >99
- CC=C1C=C(COCC)NC(N=C(O)C#Cc2nnsn2)=C1: CCOCc1cc(CC)cc(NC(=O)C#Cc2nnsn2)n1 | -36.0 | -36.1 | >99
- CCOCc1cc(CC)cc(N=C(O)C#Cc2nnsn2)n1: CCOCc1cc(CC)cc(NC(=O)C#Cc2nnsn2)n1 | -6.8 | -7.2 | >99
- OC1=C(Oc2ccccc2)C([SiH3])CO1: O=C1OCC([SiH3])C1Oc1ccccc1 | -25.5 | -24.8 | >99
- CC(=O)OC(O)C=C(O)CC1CO1: CC(=O)OC(O)CC(=O)CC1CO1 | -7.9 | -8.3 | >99
- C=C(O)OC(O)CC(=O)CC1CO1: CC(=O)OC(O)CC(=O)CC1CO1 | -27.0 | -28.2 | >99
- C=C(O)OC(O)CC(O)=CC1CO1: CC(=O)OC(O)CC(=O)CC1CO1 | -33.7 | -34.6 | >99
- C=C(O)OC(O)C=C(O)CC1CO1: CC(=O)OC(O)CC(=O)CC1CO1 | -35.7 | -36.7 | >99
- CC(O)=NN1CCC(CO)C=C1O: CC(=O)NN1CCC(CO)CC1=O | -26.5 | -27.4 | >99
- C=C(O)NN1CCC(CO)CC1=O: CC(=O)NN1CCC(CO)CC1=O | -22.8 | -23.5 | >99
- C=C(O)NN1CCC(CO)C=C1O: CC(=O)NN1CCC(CO)CC1=O | -43.4 | -44.3 | >99
- CC(O)=NN1CCC(CO)CC1=O: CC(=O)NN1CCC(CO)CC1=O | -5.5 | -6.4 | >99
- CCC(S)C=C(O)O: CCC(S)CC(=O)O | -23.3 | -23.7 | >99
- C=C1C=CC(S(C)(=O)=O)=CN1: Cc1ccc(S(C)(=O)=O)cn1 | -18.4 | -19.1 | >99
- C#CCN(C)C(O)=CF: C#CCN(C)C(=O)CF | -21.8 | -22.5 | >99
- C=CCC1C=C(O)OC1: C=CCC1COC(=O)C1 | -23.9 | -23.5 | >99
- N=c1ccc2ccccc2[nH]1: Nc1ccc2ccccc2n1 | -9.0 | -8.9 | >99
- OC(O)=CC1COOC1: O=C(O)CC1COOC1 | -22.7 | -23.4 | >99
- NC=C(O)NCc1ccc(N)cc1: NCC(=O)NCc1ccc(N)cc1 | -25.6 | -25.6 | >99
- N=CC(O)NCc1ccc(N)cc1: NCC(=O)NCc1ccc(N)cc1 | -26.0 | -25.5 | >99
- NCC(O)=NCc1ccc(N)cc1: NCC(=O)NCc1ccc(N)cc1 | -14.3 | -14.6 | >99